Tautomers (calculated, isolated molecules, 298.15 K, from a machine-learned potential, ±1.9 kJ/mol):

tautomer A: tautomer B | ΔH (A to B) (kJ/mol) | ΔG (A to B) (kJ/mol) | B at equilibrium (%)
- COC(=CO)Cc1ccc(F)cc1: COC(C=O)Cc1ccc(F)cc1 | -20 | -23 | >99
- COCC(C=C(O)O)=CO: COCC(C=O)CC(=O)O | -98 | -103 | >99
- COCC(=CO)CC(=O)O: COCC(C=O)CC(=O)O | -27 | -32 | >99
- COCC(C=O)C=C(O)O: COCC(C=O)CC(=O)O | -97 | -99 | >99
- COCCC(C)=CO: COCCC(C)C=O | -20 | -23 | >99
- COCCC(=CO)COC: COCCC(C=O)COC | -19 | -20 | >99
- COc1ccc(C(=CO)CC2CCC2)cc1: COc1ccc(C(C=O)CC2CCC2)cc1 | -28 | -31 | >99
- COc1ccc(C(=CO)CCCO)cc1: COc1ccc(C(C=O)CCCO)cc1 | -32 | -31 | >99